Enthalpies of homolysis, calculated (gas phase, 298.15 K, some bonds left out, machine-learned potential, ±1.8 kJ/mol):

C=C(C)OC

| bond | radicals formed | enthalpy of homolysis (kJ/mol) |
| --- | --- | --- |
| C-C | C=[C]OC + methyl radical, [CH3] | 431.4 |
| C-O | C=[C]C + methoxy radical, C[O] | 422.0 |
| C-H | [CH]=C(C)OC + hydrogen atom, [H] | 473.8 |
| C-H | [CH2]C(=C)OC + hydrogen atom, [H] | 382.4 |
| C-H | [CH2]OC(=C)C + hydrogen atom, [H] | 411.6 |

C=C(C)OC(C)=O

| bond | radicals formed | enthalpy of homolysis (kJ/mol) |
| --- | --- | --- |
| C-C | C=[C]OC(C)=O + methyl radical, [CH3] | 433.9 |
| C-O | C=[C]C + CC([O])=O | 408.4 |
| C-C | C=C(C)O[C]=O + methyl radical, [CH3] | 389.1 |
| C-H | [CH]=C(C)OC(C)=O + hydrogen atom, [H] | 479.4 |
| C-H | [CH2]C(=C)OC(C)=O + hydrogen atom, [H] | 375.9 |
| C-H | [CH2]C(=O)OC(=C)C + hydrogen atom, [H] | 412.0 |

C=C(C)S(C)(=O)=O

| bond | radicals formed | enthalpy of homolysis (kJ/mol) |
| --- | --- | --- |
| C-C | C=[C]S(C)(=O)=O + methyl radical, [CH3] | 433.2 |
| C-S | C=[C]C + C[S](=O)=O | 329.7 |
| C-S | C=C(C)[S](=O)=O + methyl radical, [CH3] | 298.6 |
| C-H | [CH]=C(C)S(C)(=O)=O + hydrogen atom, [H] | 465.2 |
| C-H | [CH2]C(=C)S(C)(=O)=O + hydrogen atom, [H] | 373.8 |
| C-H | [CH2]S(=O)(=O)C(=C)C + hydrogen atom, [H] | 436.0 |